**Calculated geometry and vibrations (gas phase, Å, at the energy minimum)**

C#CCCO[SiH2]c1ccc(C(F)(F)F)cc1, C11H11F3OSi:

27
C#CCCO[SiH2]c1ccc(C(F)(F)F)cc1
C -0.7812 -1.6051 -0.8890
C 1.4709 -1.5783 3.0566
O 2.0317 1.5500 1.0100
H 3.0073 1.3152 -1.2465
H 2.4503 1.4346 3.5603
H 0.9332 2.8395 2.1776
H -0.8605 -2.5839 -0.4390
Si 1.7388 1.6741 -0.5961
C 1.4756 -0.3776 3.1613
H 1.3353 3.0451 -0.9823
F -2.4456 -2.8159 -3.3722
C 0.3500 0.5337 -1.0898
C 0.2445 -0.7426 -0.5231
H 1.4749 -2.6367 2.9773
F -3.9332 -1.4889 -2.5665
C -2.8005 -2.1365 -2.2716
H -2.3734 0.3797 -3.1329
H 0.9588 -1.0603 0.2262
H 0.0716 1.3764 1.6633
H 0.7688 1.3669 4.0770
F -3.0913 -3.0423 -1.3330
C -1.7165 -1.1963 -1.8333
C -0.6089 0.9239 -2.0309
C 1.0378 1.7678 1.9944
H -0.5616 1.9122 -2.4709
C 1.4582 1.0785 3.2820
C -1.6351 0.0669 -2.4088

Harmonic vibrations (cm^-1): 2, 22, 32, 37, 64, 88, 131, 154, 175, 204, 222, 252, 313, 326, 351, 384, 396, 413, 485, 499, 551, 584, 599, 639, 640, 653, 655, 709, 733, 760, 771, 794, 849, 851, 870, 906, 952, 975, 985, 1002, 1039, 1040, 1084, 1090, 1126, 1144, 1156, 1179, 1207, 1216, 1252, 1294, 1305, 1350, 1358, 1374, 1422, 1426, 1470, 1520, 1546, 1609, 1658, 2178, 2225, 2282, 3017, 3051, 3068, 3101, 3171, 3175, 3207, 3210, 3463
Zero-point energy: 121.6 kcal/mol
Entropy at 298.15 K (vibrations below 60 cm^-1 counted as 60): 542.0 J/(mol K)
Rotational constants (GHz): 0.836, 0.225, 0.193

C#CCCO[SiH2]c1ccccc1, C10H12OSi:

24
C#CCCO[SiH2]c1ccccc1
C -1.3652 2.9625 0.9227
H -0.0584 4.6057 0.4810
H -0.2399 -2.4522 0.9371
C -0.1826 1.6970 -1.2503
C 2.4128 -3.0089 0.9584
C 3.0849 -3.2022 1.9398
O -0.4301 -1.7234 -0.9883
H 1.2288 -3.6931 -0.6359
C 0.2220 2.9757 -0.8890
H 2.1254 -2.2192 -0.9675
H 3.6868 -3.3804 2.7955
C 0.3456 -1.9242 0.1803
H 0.9971 3.4773 -1.4514
C -0.3717 3.6104 0.1987
Si -1.7053 -0.6914 -1.0127
H 0.6649 -0.9674 0.6024
C -1.1841 1.0264 -0.5342
H -2.7498 -1.1158 -0.0532
H -1.8242 3.4518 1.7703
C 1.5632 -2.7516 -0.2005
H 0.2873 1.2141 -2.0986
H -2.2062 -0.7532 -2.3943
H -2.5366 1.1819 1.1314
C -1.7644 1.6800 0.5582

Harmonic vibrations (cm^-1): 12, 17, 35, 79, 94, 149, 175, 202, 272, 339, 354, 394, 400, 472, 483, 626, 646, 646, 657, 705, 712, 750, 771, 794, 830, 872, 913, 941, 966, 975, 996, 1013, 1015, 1050, 1078, 1091, 1096, 1139, 1146, 1175, 1208, 1240, 1301, 1310, 1326, 1357, 1428, 1464, 1487, 1522, 1526, 1616, 1639, 2179, 2225, 2278, 3018, 3061, 3062, 3109, 3162, 3167, 3184, 3195, 3206, 3466
Zero-point energy: 118.4 kcal/mol
Entropy at 298.15 K (vibrations below 60 cm^-1 counted as 60): 473.8 J/(mol K)
Rotational constants (GHz): 1.265, 0.401, 0.348

C#CCCO[SiH2]c1ccncc1, C9H11NOSi:

23
C#CCCO[SiH2]c1ccncc1
O -1.2099 1.4970 -0.4098
H 0.2475 1.2539 1.0443
H -0.6798 -1.3491 0.1187
C 2.0003 -0.6255 -1.8028
C 0.7264 -0.4517 -1.2589
H 0.7978 -3.2598 0.6434
C 2.7539 -1.7381 -1.4451
H -2.5006 2.4155 1.6435
H -1.2103 2.2402 2.8285
H 0.5463 2.0668 -2.2184
C -2.0644 0.4398 2.1871
C -2.4022 -0.6955 2.4089
N 2.3350 -2.6696 -0.5858
C -1.6367 1.8110 1.9204
C 1.1197 -2.4995 -0.0569
H -1.3486 0.6494 -2.7287
H -2.7120 -1.6906 2.6108
H 2.4150 0.0965 -2.4947
C 0.2887 -1.4273 -0.3588
H -0.2523 2.9253 0.7206
Si -0.3493 1.0034 -1.7110
C -0.6058 1.8954 0.8074
H 3.7415 -1.8875 -1.8626

Harmonic vibrations (cm^-1): 26, 36, 45, 78, 141, 152, 176, 206, 287, 328, 360, 369, 400, 465, 551, 642, 647, 658, 676, 706, 734, 763, 773, 819, 850, 904, 909, 953, 974, 988, 1005, 1007, 1039, 1090, 1098, 1106, 1153, 1157, 1237, 1245, 1252, 1294, 1352, 1374, 1426, 1433, 1470, 1520, 1522, 1578, 1632, 2179, 2227, 2285, 3017, 3050, 3068, 3101, 3165, 3168, 3182, 3185, 3462
Zero-point energy: 111.1 kcal/mol
Entropy at 298.15 K (vibrations below 60 cm^-1 counted as 60): 466.8 J/(mol K)
Rotational constants (GHz): 1.261, 0.533, 0.412

C#CCO[SiH2]C(C)(C)C, C7H14OSi:

23
C#CCO[SiH2]C(C)(C)C
C 0.8652 -2.0592 1.2762
H 1.3318 -2.5497 0.4201
C 0.0220 0.0813 2.2607
H 0.1355 -1.0240 -1.6353
H -0.1443 1.1482 2.1102
H -1.5626 2.8945 -1.4619
C -1.4680 1.0106 -4.0598
C -1.6538 1.8113 -1.5186
O -0.6372 1.2596 -0.7070
C -1.5565 1.3854 -2.9181
H 1.5190 -2.2066 2.1398
H -0.9364 -0.3812 2.5028
H -2.6386 1.5370 -1.1311
Si -0.4579 -0.3598 -0.4546
H -1.7950 -0.9519 -0.2008
H 2.5036 -0.3424 -0.1215
H 0.6786 -0.0397 3.1267
C 0.6612 -0.5620 1.0281
H 2.6769 -0.0354 1.6074
H -0.0781 -2.5671 1.4856
H 1.9052 1.1684 0.5690
C 2.0139 0.0988 0.7483
H -1.3846 0.6837 -5.0663

Harmonic vibrations (cm^-1): 20, 46, 69, 105, 171, 208, 224, 237, 258, 271, 278, 306, 348, 358, 394, 572, 611, 638, 644, 681, 737, 769, 848, 901, 938, 964, 966, 967, 984, 1030, 1034, 1039, 1141, 1232, 1234, 1257, 1295, 1399, 1400, 1403, 1428, 1489, 1492, 1494, 1506, 1510, 1511, 1522, 2175, 2206, 2233, 3010, 3011, 3013, 3028, 3080, 3081, 3083, 3095, 3096, 3105, 3107, 3463
Zero-point energy: 119.7 kcal/mol
Entropy at 298.15 K (vibrations below 60 cm^-1 counted as 60): 455.5 J/(mol K)
Rotational constants (GHz): 2.933, 0.670, 0.637

C#CCO[SiH2]C(F)F, C4H6F2OSi:

14
C#CCO[SiH2]C(F)F
F 1.9544 -2.2117 0.9036
C -0.4384 1.7772 0.0888
F 0.0540 -1.8014 1.9448
H 0.7800 2.8287 1.6855
H 1.0562 -0.7964 -1.6850
O -1.2659 -0.3194 -0.7306
C 0.2142 2.3323 0.9361
H 1.3155 -0.3804 1.3633
H -0.3926 -2.6494 -0.9935
C 0.9098 -1.3207 0.9918
Si 0.0566 -1.2824 -0.7134
C -1.2152 1.0808 -0.9399
H -2.2408 1.4431 -0.9304
H -0.7878 1.2997 -1.9211

Harmonic vibrations (cm^-1): 20, 46, 72, 122, 183, 224, 283, 303, 310, 505, 553, 604, 647, 691, 736, 783, 798, 896, 942, 948, 1031, 1051, 1116, 1147, 1295, 1349, 1369, 1404, 1507, 2176, 2252, 2311, 3040, 3090, 3108, 3459
Zero-point energy: 57.7 kcal/mol
Entropy at 298.15 K (vibrations below 60 cm^-1 counted as 60): 411.1 J/(mol K)
Rotational constants (GHz): 2.423, 1.106, 0.910